## Computed bond lengths and angles of OCC[C@H]1CC[C@H](CO)[C@H]2CCC[C@@H]12 (gas phase, atoms numbered as in the SMILES, hydrogens last)

bond	length (Å)
O1-C2	1.424
C2-C3	1.513
C3-C4	1.527
C4-C5	1.525
C5-C6	1.521
C6-C7	1.527
C7-C8	1.516
C8-O9	1.424
C7-C10	1.533
C10-C11	1.532
C11-C12	1.540
C12-C13	1.546
C13-C14	1.539
C14-C4	1.528
C14-C10	1.539

angle	value (degrees)
O1-C2-C3	108.1
C2-C3-C4	114.4
C3-C4-C5	110.8
C3-C4-C14	112.8
C5-C4-C14	111.2
C4-C5-C6	111.3
C5-C6-C7	111.7
C6-C7-C8	110.4
C6-C7-C10	110.9
C8-C7-C10	110.7
C7-C8-O9	108.4
C7-C10-C11	113.4
C7-C10-C14	112.2
C11-C10-C14	101.4